# Reaction thermochemistry (calculated, isolated molecules, 298.15 K, ±0.6 kcal/mol)

| reaction | type | reaction enthalpy (kcal/mol) |
| --- | --- | --- |
| COCOC(=O)O + O (water) -> COCO + O=C(O)O | hydrolysis of the C(=O)-O bond | 1.2 |
| COCOC(=O)O + ClCl (chlorine) -> COC(Cl)OC(=O)O + Cl (hydrogen chloride) | chlorination of a saturated carbon | -30.5 |
| [N-]=[N+]=NCC(=O)OCF + ClCl (chlorine) -> [N-]=[N+]=NC(Cl)C(=O)OCF + Cl (hydrogen chloride) | chlorination of a saturated carbon | -26.5 |
| [N-]=[N+]=NCC(=O)OCF + O (water) -> OCF + [N-]=[N+]=NCC(=O)O | hydrolysis of the C(=O)-O bond | -0.3 |
| CCSSCCCO + C (methane) -> CCCSSCC + CO (methanol) | exchange of groups with methane | 5.5 |
| CCSSCCCO -> CCSSCCC=O + [H][H] (hydrogen) | loss of hydrogen from the alcohol | 16.0 |